Vibrations, computed (gas phase, harmonic)

O=Cc1nnc(CC(=O)O)s1, C5H4N2O3S:

Harmonic vibrations (cm^-1): 30, 38, 89, 118, 170, 201, 302, 338, 339, 482, 511, 550, 629, 641, 664, 666, 682, 714, 843, 913, 956, 1003, 1110, 1160, 1210, 1245, 1291, 1309, 1372, 1412, 1453, 1474, 1494, 1753, 1820, 3005, 3051, 3132, 3766
Zero-point energy: 59.9 kcal/mol
Entropy at 298.15 K (vibrations below 60 cm^-1 counted as 60): 422.2 J/(mol K)
Rotational constants (GHz): 2.612, 0.541, 0.456

CN[C@H](N)[C@@](F)(Oc1nnnc(OC)c1NN)c1cc[nH]n1, C10H16FN9O2:

Harmonic vibrations (cm^-1): 20, 26, 44, 70, 82, 88, 98, 123, 139, 167, 173, 179, 199, 200, 225, 236, 249, 270, 284, 295, 326, 335, 344, 373, 380, 408, 443, 502, 519, 526, 539, 577, 608, 612, 641, 656, 661, 680, 701, 757, 769, 786, 804, 816, 858, 888, 899, 943, 960, 990, 1006, 1016, 1052, 1072, 1076, 1090, 1104, 1112, 1143, 1155, 1158, 1180, 1186, 1188, 1204, 1213, 1222, 1242, 1262, 1334, 1340, 1358, 1364, 1388, 1404, 1422, 1440, 1459, 1492, 1493, 1494, 1502, 1508, 1510, 1514, 1515, 1534, 1568, 1598, 1620, 1656, 1731, 2990, 3065, 3066, 3074, 3124, 3149, 3177, 3273, 3300, 3390, 3496, 3503, 3514, 3612, 3624, 3686
Zero-point energy: 187.9 kcal/mol
Entropy at 298.15 K (vibrations below 60 cm^-1 counted as 60): 625.7 J/(mol K)
Rotational constants (GHz): 0.439, 0.227, 0.189

C=Cc1nnn(B(O)OC(N)=O)c1C(C)(C)[C@H](B(O)O)C(=C)C=O, C12H18B2N4O6:

Harmonic vibrations (cm^-1): 28, 32, 41, 56, 63, 69, 79, 88, 106, 123, 142, 156, 160, 167, 188, 193, 215, 228, 247, 258, 266, 291, 315, 331, 339, 348, 381, 393, 403, 416, 442, 449, 481, 493, 521, 545, 561, 562, 571, 609, 629, 633, 641, 676, 680, 703, 722, 734, 742, 785, 786, 796, 809, 869, 914, 927, 947, 966, 976, 986, 1004, 1013, 1023, 1026, 1041, 1054, 1070, 1075, 1080, 1093, 1130, 1144, 1149, 1208, 1217, 1235, 1253, 1301, 1334, 1344, 1359, 1381, 1388, 1394, 1401, 1406, 1426, 1439, 1447, 1454, 1463, 1491, 1499, 1504, 1523, 1527, 1562, 1634, 1665, 1682, 1741, 1814, 2937, 3043, 3049, 3056, 3107, 3121, 3143, 3149, 3161, 3194, 3241, 3256, 3262, 3620, 3679, 3751, 3839, 3858
Zero-point energy: 204.0 kcal/mol
Entropy at 298.15 K (vibrations below 60 cm^-1 counted as 60): 688.6 J/(mol K)
Rotational constants (GHz): 0.288, 0.244, 0.183